# Calculated acidities of C=CC(OC=N)S(C)=O (isolated molecules, 298.15 K, ±0.5 kcal/mol)

ion formed	atom	deprotonation enthalpy (kcal/mol)
C=C[C-](OC=N)S(C)=O	C	360.2
C=CC(OC=N)S([CH2-])=O	C	370.3